**Vibrations (computed, isolated molecules, harmonic)**

C#C/C=C/OCCC#C, C8H8O

Vibrational wavenumbers, cm⁻¹: 69, 71, 91, 148, 160, 240, 284, 323, 337, 457, 472, 519, 589, 637, 649, 662, 666, 798, 824, 961, 963, 1010, 1061, 1096, 1097, 1238, 1243, 1310, 1319, 1320, 1357, 1429, 1490, 1526, 1675, 2162, 2182, 3029, 3064, 3077, 3113, 3207, 3216, 3465, 3465
Zero-point energy: 347.4 kJ/mol
Entropy at 298.15 K (vibrations below 60 cm^-1 counted as 60): 410.5 J/(mol K)
Rotational constants (GHz): 5.914, 0.554, 0.509

CC(=S)CCl, C3H5ClS

Vibrational wavenumbers, cm⁻¹: 34, 127, 224, 340, 377, 478, 720, 764, 894, 997, 1022, 1146, 1235, 1269, 1334, 1402, 1470, 1487, 1488, 3036, 3077, 3105, 3166, 3175
Zero-point energy: 193.6 kJ/mol
Entropy at 298.15 K (vibrations below 60 cm^-1 counted as 60): 338.2 J/(mol K)
Rotational constants (GHz): 6.258, 1.679, 1.433

O=C(Nc1nccc2cccc(C(F)(F)F)c12)c1ccccn1, C16H10F3N3O

Vibrational wavenumbers, cm⁻¹: 27, 37, 43, 77, 86, 110, 136, 141, 158, 187, 203, 275, 288, 307, 324, 362, 397, 412, 438, 467, 473, 492, 504, 521, 538, 570, 601, 622, 628, 641, 660, 690, 710, 722, 738, 760, 780, 800, 810, 828, 835, 855, 925, 927, 937, 971, 977, 989, 999, 1015, 1022, 1060, 1062, 1102, 1111, 1114, 1146, 1159, 1164, 1185, 1197, 1218, 1243, 1263, 1275, 1306, 1322, 1329, 1366, 1393, 1410, 1458, 1470, 1487, 1501, 1521, 1538, 1618, 1620, 1631, 1642, 1666, 1761, 3182, 3187, 3189, 3197, 3206, 3207, 3214, 3226, 3228, 3557
Zero-point energy: 620.5 kJ/mol
Entropy at 298.15 K (vibrations below 60 cm^-1 counted as 60): 564.7 J/(mol K)
Rotational constants (GHz): 0.476, 0.191, 0.161

CS[C@@H]1C[C@H](C(=O)Nc2ccccc2)[C@@](C)(Br)CCCS1, C16H22BrNOS2

Vibrational wavenumbers, cm⁻¹: 17, 28, 32, 54, 71, 87, 99, 105, 132, 150, 154, 160, 194, 200, 216, 225, 254, 261, 280, 288, 291, 316, 349, 354, 392, 405, 413, 447, 467, 495, 519, 570, 576, 622, 628, 659, 687, 703, 715, 740, 767, 775, 784, 802, 838, 847, 859, 892, 922, 934, 956, 976, 981, 985, 998, 1006, 1016, 1019, 1038, 1043, 1051, 1070, 1082, 1092, 1110, 1149, 1173, 1178, 1183, 1193, 1200, 1215, 1228, 1245, 1270, 1282, 1302, 1323, 1327, 1342, 1347, 1351, 1355, 1359, 1395, 1412, 1424, 1468, 1475, 1477, 1479, 1485, 1493, 1495, 1503, 1506, 1534, 1578, 1648, 1653, 1746, 3036, 3040, 3043, 3044, 3047, 3056, 3061, 3066, 3086, 3095, 3106, 3110, 3122, 3133, 3147, 3150, 3167, 3187, 3196, 3210, 3256, 3605
Zero-point energy: 932.8 kJ/mol
Entropy at 298.15 K (vibrations below 60 cm^-1 counted as 60): 649.7 J/(mol K)
Rotational constants (GHz): 0.318, 0.130, 0.103